Bonds broken and formed, computed (isolated molecules, 298.15 K, bond dissociation enthalpies in kcal/mol, ±0.5 kcal/mol)

CC(C#N)C(F)(F)F + F (hydrogen fluoride) → FF (fluorine) + CC(C#N)C(F)F
Broken: F-C in CC(C#N)C(F)(F)F 127.0, F-H in F (hydrogen fluoride) 136.3
Formed: F-F in FF (fluorine) 38.3, C-H in CC(C#N)C(F)F 102.6
ΔH = 263.3 - 140.9 = 122.4 kcal/mol

CC(C)c1ccnc(CO)n1 + OO (hydrogen peroxide) → CC(C)c1ccnc(C(O)O)n1 + O (water)
Broken: C-H in CC(C)c1ccnc(CO)n1 80.4, O-O in OO (hydrogen peroxide) 50.1
Formed: C-O in CC(C)c1ccnc(C(O)O)n1 82.1, H-O in O (water) 118.6
ΔH = 130.5 - 200.7 = -70.2 kcal/mol